## Conformers, computed (gas phase, atoms numbered as in the SMILES, hydrogens last, from a machine-learned potential, ±0.004 eV)

### C=C(S)CO/C=C\c1ccc(OC)cc1

| conformer | shape | relative energy (eV) |
| --- | --- | --- |
| 1 | C1-C2-S3-H18 -153°; C1-C2-C4-O5 132°; C2-C4-O5-C6 -68°; C4-O5-C6-C7 168°; C6-C7-C8-C9 -176° | 0.000 |
| 2 | C1-C2-S3-H18 154°; C1-C2-C4-O5 -132°; C2-C4-O5-C6 67°; C4-O5-C6-C7 -171°; C6-C7-C8-C9 -3° | 0.003 |
| 3 | C1-C2-S3-H18 154°; C1-C2-C4-O5 -128°; C2-C4-O5-C6 -171°; C4-O5-C6-C7 -176°; C6-C7-C8-C9 3° | 0.039 |
| 4 | C1-C2-S3-H18 155°; C1-C2-C4-O5 -129°; C2-C4-O5-C6 -172°; C4-O5-C6-C7 175°; C6-C7-C8-C9 -173° | 0.042 |
| 5 | C1-C2-S3-H18 154°; C1-C2-C4-O5 -128°; C2-C4-O5-C6 -174°; C4-O5-C6-C7 169°; C6-C7-C8-C9 -170° | 0.044 |

### C=C[C@H](OC(=O)CO)C(F)(F)F

| conformer | shape | relative energy (eV) |
| --- | --- | --- |
| 1 | C1-C2-C3-O4 -128°; C2-C3-O4-C5 129°; C3-O4-C5-O6 -2°; O4-C5-C7-O8 178°; C5-C7-O8-H19 4°; hydrogen bond O8-H···O6 2.11 Å | 0.000 |
| 2 | C1-C2-C3-O4 -3°; C2-C3-O4-C5 127°; C3-O4-C5-O6 -2°; O4-C5-C7-O8 177°; C5-C7-O8-H19 5°; hydrogen bond O8-H···O6 2.11 Å | 0.007 |
| 3 | C1-C2-C3-O4 125°; C2-C3-O4-C5 132°; C3-O4-C5-O6 -4°; O4-C5-C7-O8 177°; C5-C7-O8-H19 6°; hydrogen bond O8-H···O6 2.11 Å | 0.081 |
| 4 | C1-C2-C3-O4 -3°; C2-C3-O4-C5 115°; C3-O4-C5-O6 1°; O4-C5-C7-O8 25°; C5-C7-O8-H19 -52° | 0.085 |
| 5 | C1-C2-C3-O4 -125°; C2-C3-O4-C5 118°; C3-O4-C5-O6 0°; O4-C5-C7-O8 27°; C5-C7-O8-H19 -48° | 0.095 |

### CC(=O)CC[SiH2]B(O)O

| conformer | shape | relative energy (eV) |
| --- | --- | --- |
| 1 | C1-C2-C4-C5 167°; C2-C4-C5-Si6 54°; C4-C5-Si6-B7 -98°; C5-Si6-B7-O8 -52°; Si6-B7-O8-H19 178° | 0.000 |
| 2 | C1-C2-C4-C5 100°; C2-C4-C5-Si6 63°; C4-C5-Si6-B7 -85°; C5-Si6-B7-O8 -116°; Si6-B7-O8-H19 0°; hydrogen bond O9-H···O3 1.88 Å | 0.035 |
| 3 | C1-C2-C4-C5 174°; C2-C4-C5-Si6 179°; C4-C5-Si6-B7 -178°; C5-Si6-B7-O8 179°; Si6-B7-O8-H19 0° | 0.152 |

### CN[C@H](F)[C@@H](C)c1ncncc1Cl

| conformer | shape | relative energy (eV) |
| --- | --- | --- |
| 1 | C1-N2-C3-F4 -62°; N2-C3-C5-C6 177°; C3-C5-C7-N8 -71° | 0.000 |
| 2 | C1-N2-C3-F4 -59°; N2-C3-C5-C6 -54°; C3-C5-C7-N8 -58°; hydrogen bond N2-H···N8 2.18 Å | 0.014 |
| 3 | C1-N2-C3-F4 -62°; N2-C3-C5-C6 58°; C3-C5-C7-N8 -103° | 0.088 |

### CC(C)(COc1cccnc1)[C@H]1CCCSC1

| conformer | shape | relative energy (eV) |
| --- | --- | --- |
| 1 | C1-C2-C4-O5 -175°; C2-C4-O5-C6 -180°; C4-O5-C6-C7 -179°; C1-C2-C12-C13 -52°; C2 on C12 equatorial | 0.000 |
| 2 | C1-C2-C4-O5 -65°; C2-C4-O5-C6 179°; C4-O5-C6-C7 -179°; C1-C2-C12-C13 42°; C2 on C12 equatorial | 0.033 |
| 3 | C1-C2-C4-O5 60°; C2-C4-O5-C6 -180°; C4-O5-C6-C7 0°; C1-C2-C12-C13 -68°; C2 on C12 equatorial | 0.047 |
| 4 | C1-C2-C4-O5 57°; C2-C4-O5-C6 179°; C4-O5-C6-C7 1°; C1-C2-C12-C13 179°; C2 on C12 equatorial | 0.049 |

### CC(=O)N[C@H](O)[C@H](O)CCF

| conformer | shape | relative energy (eV) |
| --- | --- | --- |
| 1 | C1-C2-N4-C5 -171°; C2-N4-C5-O6 -59°; N4-C5-O6-H17 57°; N4-C5-C7-O8 -49°; C5-C7-O8-H19 -168°; hydrogen bond O6-H···O3 2.01 Å | 0.000 |
| 2 | C1-C2-N4-C5 -172°; C2-N4-C5-O6 -58°; N4-C5-O6-H17 56°; N4-C5-C7-O8 -54°; C5-C7-O8-H19 -81°; hydrogen bond O6-H···O3 1.99 Å | 0.023 |
| 3 | C1-C2-N4-C5 -164°; C2-N4-C5-O6 69°; N4-C5-O6-H17 -102°; N4-C5-C7-O8 86°; C5-C7-O8-H19 -64°; hydrogen bond O6-H···O8 2.02 Å; hydrogen bond O8-H···O3 1.79 Å | 0.053 |
| 4 | C1-C2-N4-C5 173°; C2-N4-C5-O6 -172°; N4-C5-O6-H17 161°; N4-C5-C7-O8 -84°; C5-C7-O8-H19 45°; hydrogen bond O8-H···O3 1.78 Å | 0.068 |
| 5 | C1-C2-N4-C5 -179°; C2-N4-C5-O6 47°; N4-C5-O6-H17 -49°; N4-C5-C7-O8 41°; C5-C7-O8-H19 34°; hydrogen bond O6-H···O3 1.94 Å; hydrogen bond O8-H···O3 1.97 Å | 0.091 |